**Conformers (calculated, gas phase, atoms numbered as in the SMILES, hydrogens last, ±0.4 kJ/mol)**

**COCC[C@H]1CN[C@](CS(C)(=O)=O)([P@](C)COC)S1**

| conformer | shape | energy above the lowest (kJ/mol) |
| --- | --- | --- |
| 1 | C1-O2-C3-C4 180°; O2-C3-C4-C5 57°; C3-C4-C5-C6 61°; N7-C8-C9-S10 -167°; C8-C9-S10-C11 -49°; hydrogen bond N7-H···O17 1.94 Å | 0.00 |
| 2 | C1-O2-C3-C4 72°; O2-C3-C4-C5 176°; C3-C4-C5-C6 73°; N7-C8-C9-S10 65°; C8-C9-S10-C11 -160°; hydrogen bond N7-H···O13 2.05 Å | 7.11 |
| 3 | C1-O2-C3-C4 179°; O2-C3-C4-C5 -68°; C3-C4-C5-C6 72°; N7-C8-C9-S10 -66°; C8-C9-S10-C11 164°; hydrogen bond N7-H···O13 2.17 Å | 8.91 |
| 4 | C1-O2-C3-C4 -178°; O2-C3-C4-C5 -175°; C3-C4-C5-C6 -179°; N7-C8-C9-S10 42°; C8-C9-S10-C11 -78° | 17.60 |
| 5 | C1-O2-C3-C4 160°; O2-C3-C4-C5 -84°; C3-C4-C5-C6 -75°; N7-C8-C9-S10 42°; C8-C9-S10-C11 -78° | 20.26 |

**COCC[C@H]1CN[C@](CS(C)(=O)=O)([P@@](C)COC)S1**

| conformer | shape | energy above the lowest (kJ/mol) |
| --- | --- | --- |
| 1 | C1-O2-C3-C4 -180°; O2-C3-C4-C5 -62°; C3-C4-C5-C6 83°; N7-C8-C9-S10 57°; C8-C9-S10-C11 80°; hydrogen bond N7-H···O13 2.03 Å | 0.00 |
| 2 | C1-O2-C3-C4 169°; O2-C3-C4-C5 70°; C3-C4-C5-C6 -56°; N7-C8-C9-S10 -25°; C8-C9-S10-C11 -177°; hydrogen bond N7-H···O2 2.24 Å; hydrogen bond N7-H···O13 2.22 Å | 3.26 |
| 3 | C1-O2-C3-C4 72°; O2-C3-C4-C5 176°; C3-C4-C5-C6 73°; N7-C8-C9-S10 66°; C8-C9-S10-C11 -162°; hydrogen bond N7-H···O12 2.06 Å | 4.49 |
| 4 | C1-O2-C3-C4 178°; O2-C3-C4-C5 -60°; C3-C4-C5-C6 180°; N7-C8-C9-S10 49°; C8-C9-S10-C11 -77° | 6.41 |
| 5 | C1-O2-C3-C4 178°; O2-C3-C4-C5 175°; C3-C4-C5-C6 73°; N7-C8-C9-S10 -172°; C8-C9-S10-C11 -48°; hydrogen bond N7-H···O17 2.07 Å | 11.63 |

**COCC[C@H]1CN[C@@](CS(C)(=O)=O)([P@](C)COC)S1**

| conformer | shape | energy above the lowest (kJ/mol) |
| --- | --- | --- |
| 1 | C1-O2-C3-C4 69°; O2-C3-C4-C5 51°; C3-C4-C5-C6 60°; N7-C8-C9-S10 -62°; C8-C9-S10-C11 -86°; hydrogen bond N7-H···O13 2.04 Å | 0.00 |
| 2 | C1-O2-C3-C4 180°; O2-C3-C4-C5 -67°; C3-C4-C5-C6 72°; N7-C8-C9-S10 -64°; C8-C9-S10-C11 -86°; hydrogen bond N7-H···O12 2.08 Å | 2.07 |
| 3 | C1-O2-C3-C4 178°; O2-C3-C4-C5 -60°; C3-C4-C5-C6 -175°; N7-C8-C9-S10 66°; C8-C9-S10-C11 177°; hydrogen bond N7-H···O17 2.08 Å | 4.20 |
| 4 | C1-O2-C3-C4 73°; O2-C3-C4-C5 172°; C3-C4-C5-C6 67°; N7-C8-C9-S10 -51°; C8-C9-S10-C11 -179°; hydrogen bond N7-H···O12 2.05 Å | 7.48 |
| 5 | C1-O2-C3-C4 178°; O2-C3-C4-C5 -59°; C3-C4-C5-C6 -175°; N7-C8-C9-S10 68°; C8-C9-S10-C11 -163°; hydrogen bond N7-H···O12 2.18 Å | 7.57 |

**COCC[C@H]1CN[C@@](CS(C)(=O)=O)([P@@](C)COC)S1**

| conformer | shape | energy above the lowest (kJ/mol) |
| --- | --- | --- |
| 1 | C1-O2-C3-C4 76°; O2-C3-C4-C5 59°; C3-C4-C5-C6 172°; N7-C8-C9-S10 -64°; C8-C9-S10-C11 -84°; hydrogen bond N7-H···O13 2.11 Å | 0.00 |
| 2 | C1-O2-C3-C4 180°; O2-C3-C4-C5 -180°; C3-C4-C5-C6 -60°; N7-C8-C9-S10 -64°; C8-C9-S10-C11 -86°; hydrogen bond N7-H···O12 2.09 Å | 4.73 |
| 3 | C1-O2-C3-C4 -74°; O2-C3-C4-C5 -172°; C3-C4-C5-C6 179°; N7-C8-C9-S10 172°; C8-C9-S10-C11 163°; hydrogen bond N7-H···O17 1.96 Å | 10.10 |
| 4 | C1-O2-C3-C4 -179°; O2-C3-C4-C5 60°; C3-C4-C5-C6 164°; N7-C8-C9-S10 58°; C8-C9-S10-C11 83°; hydrogen bond N7-H···O13 2.07 Å | 14.72 |
| 5 | C1-O2-C3-C4 77°; O2-C3-C4-C5 180°; C3-C4-C5-C6 -180°; N7-C8-C9-S10 34°; C8-C9-S10-C11 150°; hydrogen bond N7-H···O12 2.28 Å | 17.45 |